**Computed geometry (gas phase, Å, at the energy minimum)**

CC(=O)O/N=C/N(C)C, C5H10N2O2

19
C5H10N2O2
H -2.470 -2.489 -1.352
N -1.018 -1.179 -0.641
O 0.845 1.770 -0.643
H -2.489 -0.882 -2.084
O 2.234 3.439 -0.373
H 2.740 0.726 1.044
H -3.126 -1.113 -0.446
H -1.133 -1.421 1.455
H 0.415 -1.838 0.712
C -2.351 -1.425 -1.152
C 2.356 1.714 1.287
H 3.139 2.340 1.699
H -0.825 0.594 -1.721
C -0.480 0.051 -0.847
H 1.554 1.575 2.007
N 0.421 0.533 -0.069
C 1.838 2.390 0.053
C -0.663 -1.875 0.578
H -0.985 -2.910 0.494

Rotational constants (GHz): 4.569, 0.712, 0.626

CC(=O)O/N=C\N(C)C, C5H10N2O2

19
C5H10N2O2
C 1.319 -1.480 -0.288
H 2.317 -1.065 2.231
H 1.455 -2.608 2.134
O -0.791 1.091 -3.165
C -0.225 -0.064 1.072
N -0.834 0.717 0.248
H 2.144 -0.801 -0.515
H 0.633 -1.487 -1.123
H -2.305 2.925 -2.338
N 0.639 -1.103 0.944
C 1.329 -1.527 2.149
C -1.946 2.357 -1.487
H 0.745 -1.261 3.026
H -2.775 1.923 -0.934
O -0.470 0.438 -1.103
H -1.406 2.998 -0.795
H -0.505 0.150 2.096
H 1.723 -2.480 -0.145
C -1.047 1.278 -2.007

Rotational constants (GHz): 4.076, 0.832, 0.702

CC(=O)NCC(=O)OC(C)=O, C6H9NO4

20
C6H9NO4
C 1.615 1.857 -1.468
H -0.072 -2.670 2.027
O -0.869 -1.089 -0.291
C -1.599 1.086 0.337
O 1.057 1.018 0.706
H -1.553 1.661 1.259
H 2.115 0.965 -1.839
O -1.698 -0.812 1.796
C -0.223 -2.312 -0.055
H -0.953 1.740 -1.573
N -0.655 1.582 -0.629
C 0.583 -2.403 1.202
C -1.377 -0.360 0.736
C 0.673 1.451 -0.368
H 1.111 2.354 -2.294
H 2.371 2.518 -1.053
H 1.045 -1.445 1.431
H 1.331 -3.176 1.060
O -0.297 -3.137 -0.910
H -2.603 1.171 -0.073

Rotational constants (GHz): 1.601, 0.826, 0.699

OCC[C@H](O)CBr, C4H9BrO2

16
C4H9BrO2
H 0.958 1.120 -0.661
C 0.031 0.555 -0.779
H -0.863 -1.238 -0.014
O 0.046 -0.153 1.489
H -1.249 2.178 -1.366
Br 1.251 -3.060 1.071
C -1.150 1.485 -0.533
C 1.254 -1.508 -0.107
H -0.011 0.184 -1.805
H 1.260 -1.899 -1.120
H -2.073 0.895 -0.482
H 0.078 -0.909 2.084
H -0.754 1.682 1.338
O -0.994 2.280 0.623
C 0.041 -0.643 0.156
H 2.173 -0.971 0.106

Rotational constants (GHz): 5.997, 0.619, 0.581

COc1ccc(/C=C/c2ccccc2)cc1, C15H14O

30
C15H14O
C 1.559 -2.969 0.440
H -3.241 5.191 -0.645
C 2.439 -5.096 2.017
C -2.077 3.415 -0.358
C -1.212 2.472 -0.923
C -2.571 4.478 -1.105
H 0.611 -1.963 3.524
H 2.677 -5.790 2.816
C -1.337 3.695 -3.011
H -1.002 1.445 0.960
H 3.359 -4.782 1.522
C -0.735 1.368 -0.088
H 1.230 -1.865 -1.361
H -2.367 3.306 0.679
H 1.785 -5.586 1.293
H 0.205 0.213 -1.562
C 1.088 -1.877 -0.288
C 0.440 -0.805 0.321
C 0.736 -1.926 2.451
H -2.584 5.448 -3.021
C 1.380 -2.995 1.818
H -0.212 -0.041 2.232
C 0.278 -0.854 1.715
C -2.204 4.622 -2.436
H -1.040 3.804 -4.045
C -0.845 2.635 -2.265
H 2.055 -3.776 -0.076
H -0.164 1.936 -2.728
C -0.036 0.301 -0.508
O 1.790 -4.001 2.632

Rotational constants (GHz): 2.561, 0.168, 0.158

C1=C([C@H]2CO2)[C@@H]1Cc1ccccc1, C12H12O

25
C12H12O
C 2.324 -2.184 0.227
C -0.951 0.723 -0.955
H -2.995 1.367 -0.900
C 1.043 -2.168 0.439
H -1.190 -0.257 -1.344
C -1.667 2.891 -0.174
C -1.353 -2.146 1.246
H 1.845 -0.238 1.215
C 0.672 2.314 -0.184
C -1.968 1.635 -0.694
O -1.317 -2.474 -0.140
H -0.100 4.204 0.479
H -1.240 -1.090 1.463
C -0.208 -2.870 0.685
H 3.238 -2.736 0.114
H 1.702 2.585 0.010
H 2.407 0.567 -1.166
C 1.690 -0.820 0.306
H -0.139 -3.939 0.840
C -0.343 3.229 0.080
H -2.086 -2.690 1.827
C 0.382 1.053 -0.703
C 1.478 0.045 -0.925
H -2.458 3.600 0.026
H 1.233 -0.601 -1.770

Rotational constants (GHz): 1.383, 0.569, 0.443